Bond strengths of OC(C(Cl)c1ccc(Br)cn1)n1cnnc1Cn1nccn1 (calculated, gas phase, 298.15 K, some bonds left out, ±0.03 eV)

| bond | radicals formed | bond dissociation enthalpy (eV) |
| --- | --- | --- |
| C-H | OC(C(Cl)c1ccc(Br)cn1)n1cnnc1Cn1n[c]cn1 + hydrogen atom ([H]) | 5.221 |
| C-H | OC(C(Cl)c1ccc(Br)cn1)n1[c]nnc1Cn1nccn1 + hydrogen atom ([H]) | 5.123 |
| C-H | OC(C(Cl)c1c[c]c(Br)cn1)n1cnnc1Cn1nccn1 + hydrogen atom ([H]) | 4.945 |
| C-H | OC(C(Cl)c1[c]cc(Br)cn1)n1cnnc1Cn1nccn1 + hydrogen atom ([H]) | 4.927 |
| O-H | [O]C(C(Cl)c1ccc(Br)cn1)n1cnnc1Cn1nccn1 + hydrogen atom ([H]) | 4.845 |
| C-H | OC(C(Cl)c1ccc(Br)[c]n1)n1cnnc1Cn1nccn1 + hydrogen atom ([H]) | 4.732 |
| C-C | OC(C(Cl)c1ccc(Br)cn1)n1[c]nnc1 + [CH2]n1nccn1 | 4.571 |
| C-C | OC([CH]Cl)n1cnnc1Cn1nccn1 + Brc1cc[c]nc1 | 4.265 |
| C-O | hydroxyl radical ([OH]) + ClC([CH]n1cnnc1Cn1nccn1)c1ccc(Br)cn1 | 4.171 |
| C-H | O[C](C(Cl)c1ccc(Br)cn1)n1cnnc1Cn1nccn1 + hydrogen atom ([H]) | 3.967 |
| C-H | OC(C(Cl)c1ccc(Br)cn1)n1cnnc1[CH]n1nccn1 + hydrogen atom ([H]) | 3.890 |
| C-N | O[CH]C(Cl)c1ccc(Br)cn1 + C1=NN=C(Cn2nccn2)[N]1 | 3.880 |
| C-H | OC([C](Cl)c1ccc(Br)cn1)n1cnnc1Cn1nccn1 + hydrogen atom ([H]) | 3.843 |
| C-Br | OC(C(Cl)c1cc[c]cn1)n1cnnc1Cn1nccn1 + bromine atom ([Br]) | 3.554 |
| C-C | O[CH]n1cnnc1Cn1nccn1 + Cl[CH]c1ccc(Br)cn1 | 3.155 |
| C-Cl | OC([CH]c1ccc(Br)cn1)n1cnnc1Cn1nccn1 + chlorine atom ([Cl]) | 3.072 |